# Electron affinities of radicals, calculated (gas phase, 298.15 K, machine-learned potential, ±0.5 kcal/mol)

radical,anion,electron affinity (kcal/mol)
CSCC(=O)C(=O)C[NH],CSCC(=O)C(=O)C[NH-],33.7
CSCC(=O)C(=O)[CH]N,CSCC(=O)C(=O)[CH-]N,38.7
CS[CH]C(=O)C(=O)CN,CS[CH-]C(=O)C(=O)CN,53.1
NC(C[S])CS,NC(C[S-])CS,55.3